# Bonds broken and formed (computed, isolated molecules, 298.15 K, bond dissociation enthalpies in kJ/mol, from a machine-learned potential, ±1.8 kJ/mol)

NCC=NCN + C -> CCN + C=NCN: ΔH 31.6 kJ/mol
  broken: C-C in NCC=NCN 343.9, C-H in C 438.0
  formed: C-C in CCN 345.1, C-H in C=NCN 405.2

O=NOCCCl + F -> O=NOCCF + Cl: ΔH 22.0 kJ/mol
  broken: C-Cl in O=NOCCCl 353.5, F-H in F 570.3
  formed: C-F in O=NOCCF 470.7, Cl-H in Cl 431.1